Reaction energies, calculated (gas phase, 298.15 K, ±3 kJ/mol)

| reaction | type | ΔH (kJ/mol) |
| --- | --- | --- |
| CN(C)CCCCS(C)(=O)=O + ClCl → CN(CCl)CCCCS(C)(=O)=O + Cl | chlorination of a saturated carbon | -140.9 |
| CN(C)CCCCS(C)(=O)=O + ClCl → CN(C)CC(Cl)CCS(C)(=O)=O + Cl | chlorination of a saturated carbon | -125.7 |
| CN(C)CCCCS(C)(=O)=O + C → CCCCS(C)(=O)=O + CN(C)C | exchange of groups with methane | 18.9 |
| CN(C)CCCCS(C)(=O)=O + C → CCCN(C)C + CCS(C)(=O)=O | exchange of groups with methane | 15.7 |
| CN(C)CCCC[N+](=O)[O-] + C → CCCC[N+](=O)[O-] + CN(C)C | exchange of groups with methane | 19.7 |
| CN(C)CCCC[N+](=O)[O-] + ClCl → CN(C)CC(Cl)CC[N+](=O)[O-] + Cl | chlorination of a saturated carbon | -125.5 |
| CN(C)CCCC[N+](=O)[O-] + ClCl → CN(C)CCCC(Cl)[N+](=O)[O-] + Cl | chlorination of a saturated carbon | -107.3 |
| CN(C)CCCC[N+](=O)[O-] + C → CCC[N+](=O)[O-] + CCN(C)C | exchange of groups with methane | 16.7 |
| CN(C)CCCC[N+](=O)[O-] + 3 [H][H] → CN(C)CCCCN + 2 O | reduction of the nitro group with hydrogen | -421.6 |
| COC(=O)CCCCC(C)(C)C + ClCl → COC(=O)CCC(Cl)CC(C)(C)C + Cl | chlorination of a saturated carbon | -129.9 |
| COC(=O)CCCCC(C)(C)C + C → CCCCCC(C)(C)C + COC=O | exchange of groups with methane | 42.0 |
| COC(=O)CCCCC(C)(C)C + O → CC(C)(C)CCCCC(=O)O + CO | hydrolysis of the C(=O)-O bond | 20.1 |
| COC(=O)CCCCC(C)(C)C + C → CC(C)(C)C + CCCCC(=O)OC | exchange of groups with methane | 6.5 |
| COC(=O)CCCCC(C)(C)C + ClCl → CC(C)(C)CCCCC(=O)OCCl + Cl | chlorination of a saturated carbon | -114.6 |
| COC(=O)CCCCC(C)=O + C#N → COC(=O)CCCCC(C)(O)C#N | addition of hydrogen cyanide to the carbonyl group | -40.3 |
| COC(=O)CCCCC(C)=O + CN → CN=C(C)CCCCC(=O)OC + O | imine formation with methylamine | 6.4 |
| COC(=O)CCCCC(C)=O + O → COC(=O)CCCCC(C)(O)O | hydration of the carbonyl group | -14.6 |
| COC(=O)CCCCC(C)=O + C → CCCCCC(C)=O + COC=O | exchange of groups with methane | 46.8 |
| COC(=O)CCCCC(C)=O + [H][H] → COC(=O)CCCCC(C)O | hydrogenation of the C=O bond | -51.0 |
| COC(=O)CCCCC(C)=O + ClCl → COC(=O)C(Cl)CCCC(C)=O + Cl | chlorination of a saturated carbon | -106.8 |
| COC(=O)CCCCC(C)=O + CO → COC(=O)CCCCC(C)(O)OC | addition of methanol to the carbonyl group | -25.9 |
| COC(=O)CCCCC(C)=O + C → CCCCC(C)=O + COC(C)=O | exchange of groups with methane | 17.3 |
| COC(=O)CCCCC(F)(F)F + O → CO + O=C(O)CCCCC(F)(F)F | hydrolysis of the C(=O)-O bond | 20.7 |
| COC(=O)CCCCC(F)(F)F + ClCl → COC(=O)C(Cl)CCCC(F)(F)F + Cl | chlorination of a saturated carbon | -109.0 |
| COC(=O)CCCCC(F)(F)F + ClCl → COC(=O)CCCC(Cl)C(F)(F)F + Cl | chlorination of a saturated carbon | -107.5 |
| COC(=O)CCCCC(F)(F)F + C → CCC(F)(F)F + CCCC(=O)OC | exchange of groups with methane | 10.6 |
| COC(=O)CCCCC(F)(F)F + C → CCCCC(F)(F)F + COC(C)=O | exchange of groups with methane | 11.2 |
| COC(=O)CCCCC1CC1 + C → CCCCC1CC1 + COC(C)=O | exchange of groups with methane | 11.3 |
| COC(=O)CCCCC1CC1 + [H][H] → CCCCCCCC(=O)OC | opening of the three-membered ring with hydrogen | -151.6 |
| COC(=O)CCCCC1CC1 + [H][H] → COC(=O)CCCCC(C)C | opening of the three-membered ring with hydrogen | -157.1 |
| COC(=O)CCCCC1CC1 + ClCl → COC(=O)CCCCC1CC1Cl + Cl | chlorination of a saturated carbon | -120.6 |
| COC(=O)CCCCC1CC1 + C → CC1CC1 + CCCCC(=O)OC | exchange of groups with methane | 11.7 |
| COC(=O)CCCCC1CC1 + O → CO + O=C(O)CCCCC1CC1 | hydrolysis of the C(=O)-O bond | 19.1 |
| COC(=O)CCCCC1CC1 + ClCl → COC(=O)CCCC(Cl)C1CC1 + Cl | chlorination of a saturated carbon | -138.0 |